## Isomers of C13H23BO4, calculated (isolated molecules, 298.15 K, ±1.2 kJ/mol)

isomer	enthalpy above the lowest of these (kJ/mol)
OB(O)[C@]12CCCCC[C@@]1(O[C@@H]1CCO1)CCC2	0.0
OB(O)[C@]12CCCCC[C@@]1(O[C@H]1CCO1)CCC2	4.2
OB(O)[C@]12CCCCC[C@]1(O[C@H]1CCO1)CCC2	10.7
OB(O)[C@]12CCCCC[C@]1(O[C@@H]1CCO1)CCC2	12.1